Conformers of C/N=C(/CC1CC1)OC, computed (gas phase, atoms numbered as in the SMILES, hydrogens last, machine-learned potential, ±0.1 kcal/mol)

{"conformer": "1", "shape": "N2-C3-C4-C5 -93°; C3-C4-C5-C6 53°; N2-C3-O8-C9 -175°", "delta_e_kcal_per_mol": 0.00}
{"conformer": "2", "shape": "N2-C3-C4-C5 5°; C3-C4-C5-C6 159°; N2-C3-O8-C9 -179°", "delta_e_kcal_per_mol": 0.27}
{"conformer": "3", "shape": "N2-C3-C4-C5 -97°; C3-C4-C5-C6 180°; N2-C3-O8-C9 -178°", "delta_e_kcal_per_mol": 1.32}
{"conformer": "4", "shape": "N2-C3-C4-C5 -87°; C3-C4-C5-C6 -97°; N2-C3-O8-C9 -166°", "delta_e_kcal_per_mol": 1.38}
{"conformer": "5", "shape": "N2-C3-C4-C5 117°; C3-C4-C5-C6 -148°; N2-C3-O8-C9 -53°", "delta_e_kcal_per_mol": 2.45}